Geometry, computed (isolated molecules, Å, at the energy minimum)

28
C9H16O2Si
H -2.2406 -1.5081 1.8348
H -1.1486 -1.4482 -2.2954
Si -1.4422 -0.2476 -0.1475
H 0.8215 1.8436 0.7313
O 2.7034 0.8298 -1.6276
H 1.0952 2.0645 -2.6345
H 3.1213 -1.4438 0.3969
H 2.3414 0.8413 2.2198
H 0.5926 -2.3130 0.9261
C -1.6197 -0.5136 -1.9881
C -2.3087 -1.6354 0.7541
H -1.8765 -2.6050 0.5018
H -1.6751 2.2131 -0.1986
H -2.6748 -0.5629 -2.2645
H -3.3652 -1.6665 0.4829
H -3.2387 1.4445 0.0766
H 2.7634 -1.4854 2.1180
O 0.7777 1.9682 -1.7272
C 1.0258 -1.3254 0.8265
C 2.5000 0.4939 1.1993
C 2.4624 -1.0408 1.1694
H 3.4399 0.9021 0.8362
C -2.1780 1.4011 0.3285
C 1.3062 0.9464 0.3449
C 1.7063 1.2241 -1.0822
H -2.0820 1.5812 1.4003
H -1.1616 0.2988 -2.5508
C 0.3547 -0.2570 0.3691

Structure: C[Si](C)(C)C1=CCC[C@H]1C(=O)O